**Electron affinities of radicals, calculated (isolated molecules, 298.15 K, ±1.7 kJ/mol)**

| radical | anion | electron affinity (kJ/mol) |
| --- | --- | --- |
| CC#C[CH]C(=O)Cl | CC#C[CH-]C(=O)Cl | 245.9 |
| OCC[S] | OCC[S-] | 232.5 |